A distorted molecule, calculated positions (Å) and forces (eV/Å, ±0.009). Atoms in the order of the SMILES, hydrogens last

# C=CO[C@@H](/C=C/C1CC1)c1ccc(F)cc1

Energy above the relaxed shape: 1.438 eV

31
positions, forces
C 1.638 2.199 1.962 0.005 0.006 0.010
C 0.644 1.414 2.379 -0.004 -0.003 0.058
O -0.291 0.771 1.635 -0.021 -0.015 -0.040
C -0.328 1.064 0.238 0.019 0.157 0.001
C 0.703 0.295 -0.539 -0.003 -0.017 -0.007
C 1.491 -0.652 -0.030 -0.009 0.000 -0.036
C 2.475 -1.418 -0.808 0.007 0.013 -0.035
C 3.773 -1.814 -0.148 0.022 -0.002 -0.005
C 2.739 -2.857 -0.436 0.017 0.002 -0.018
C -1.723 0.744 -0.238 0.874 0.428 0.239
C -2.540 1.739 -0.762 0.003 0.055 -0.017
C -3.828 1.448 -1.205 -0.394 0.703 -0.300
C -4.276 0.146 -1.099 -1.830 4.648 -1.712
F -5.517 -0.150 -1.519 0.472 -0.469 0.288
C -3.411 -0.669 -0.590 -4.882 -11.164 0.541
C -2.206 -0.561 -0.154 4.796 2.337 1.330
H 2.276 2.648 2.706 -0.006 -0.006 -0.010
H 1.848 2.391 0.923 0.005 -0.001 -0.004
H 0.481 1.208 3.428 0.007 0.009 -0.034
H -0.159 2.138 0.106 0.026 0.001 0.016
H 0.756 0.540 -1.595 0.001 -0.003 0.005
H 1.423 -0.881 1.028 0.002 0.000 0.026
H 2.527 -1.178 -1.862 -0.006 -0.008 0.023
H 3.911 -1.511 0.879 0.000 0.006 0.003
H 4.667 -1.799 -0.753 -0.019 -0.003 0.012
H 2.181 -3.257 0.396 -0.013 -0.009 0.016
H 2.927 -3.553 -1.239 -0.005 0.001 0.004
H -2.175 2.755 -0.825 0.005 -0.013 0.006
H -4.475 2.207 -1.618 0.052 0.132 -0.006
H -3.887 -1.872 -0.514 1.225 3.326 -0.248
H -1.569 -1.338 0.246 -0.344 -0.110 -0.104

Bond to hydrogen, length, relaxed length, force on H away from its neighbour:
C1–H17 1.078 1.078 -0.013
C1–H18 1.077 1.077 0.005
C2–H19 1.081 1.081 -0.036
C4–H20 1.095 1.095 0.003
C5–H21 1.085 1.085 -0.005
C6–H22 1.085 1.085 0.025
C7–H23 1.082 1.082 -0.024
C8–H24 1.080 1.080 0.005
C8–H25 1.080 1.080 -0.023
C9–H26 1.079 1.079 0.022
C9–H27 1.079 1.079 -0.004
C11–H28 1.081 1.081 -0.011
C12–H29 1.079 1.079 0.064
C15–H30 1.296 1.079 -3.552
C16–H31 1.081 1.081 -0.162